Reaction energies, calculated (isolated molecules, 298.15 K, machine-learned potential, ±0.6 kcal/mol)

reaction: type | ΔH (kcal/mol) | ΔG (kcal/mol)
Cn1cccc1CCO = C=Cc1cccn1C + O: loss of water | 7.6 | -3.7
Cn1cccc1CCO + O[N+](=O)[O-] = Cn1c(CCO)ccc1[N+](=O)[O-] + O: nitration of the aromatic ring with nitric acid | -28.7 | -26.8
Cn1cccc1CCO + C = CCc1cccn1C + CO: exchange of groups with methane | 7.2 | 4.8
Cn1cccc1CCO + ClCl = Cn1c(Cl)ccc1CCO + Cl: chlorination of the aromatic ring | -27.1 | -26.5
Cn1cccc1CCO + O[N+](=O)[O-] = Cn1ccc([N+](=O)[O-])c1CCO + O: nitration of the aromatic ring with nitric acid | -33.4 | -31.5
Cn1cccc1CCO + ClCl = Cn1cccc1C(Cl)CO + Cl: chlorination of a saturated carbon | -30.5 | -29.8
Cn1cccc1CCO + ClCl = Cn1cccc1CC(O)Cl + Cl: chlorination of a saturated carbon | -35.3 | -34.2
Cn1cccc1CCO + C = CCO + Cc1cccn1C: exchange of groups with methane | 3.9 | 1.2
Cn1cnc(CO)c1 + ClCl = Cn1cc(CO)nc1Cl + Cl: chlorination of the aromatic ring | -27.6 | -27.3
Cn1cnc(CO)c1 + ClCl = Cn1cnc(CO)c1Cl + Cl: chlorination of the aromatic ring | -26.5 | -25.8
Cn1cnc(CO)c1 + O[N+](=O)[O-] = Cn1cnc(CO)c1[N+](=O)[O-] + O: nitration of the aromatic ring with nitric acid | -27.9 | -25.8
Cn1cnc(CO)c1 = Cn1cnc(C=O)c1 + [H][H]: loss of hydrogen from the alcohol | 14.4 | 5.9
Cn1cnc(CO)c1 + O[N+](=O)[O-] = Cn1cc(CO)nc1[N+](=O)[O-] + O: nitration of the aromatic ring with nitric acid | -24.6 | -22.7
Cn1cnc(CO)c1 + ClCl = OCc1cn(CCl)cn1 + Cl: chlorination of a saturated carbon | -27.1 | -26.4